**Conformers (calculated, gas phase, atoms numbered as in the SMILES, hydrogens last, ±0.1 kcal/mol)**

[SiH3]/C=C/CBr:

conformer,shape,energy above the lowest (kcal/mol)
1,C2-C3-C4-Br5 -115°,0.00
2,C2-C3-C4-Br5 -1°,0.78

C[Si](C)(C)N1CCC[C@H](S(=O)(=O)c2ccccc2)C1:

conformer,shape,energy above the lowest (kcal/mol)
1,C1-Si2-N5-C6 -169°; C8-C9-S10-O11 60°; C9-S10-C13-C14 -82°; Si2 on N5 equatorial; S10 on C9 equatorial,0.00
2,C1-Si2-N5-C6 -164°; C8-C9-S10-O11 -178°; C9-S10-C13-C14 -91°; Si2 on N5 equatorial; S10 on C9 equatorial,0.32
3,C1-Si2-N5-C6 33°; C8-C9-S10-O11 177°; C9-S10-C13-C14 -99°; Si2 on N5 axial; S10 on C9 equatorial,0.35
4,C1-Si2-N5-C6 -173°; C8-C9-S10-O11 -53°; C9-S10-C13-C14 82°; Si2 on N5 equatorial; S10 on C9 equatorial,0.35
5,C1-Si2-N5-C6 43°; C8-C9-S10-O11 51°; C9-S10-C13-C14 90°; Si2 on N5 axial; S10 on C9 equatorial,0.43

O=C(O)n1nc2nncc(C(F)F)c2n1:

conformer,shape,energy above the lowest (kcal/mol)
1,O1-C2-O3-H16 180°; O1-C2-N4-N5 180°; C9-C10-C11-F12 -59°; hydrogen bond O3-H···N5 1.98 Å,0.00
2,O1-C2-O3-H16 180°; O1-C2-N4-N5 -2°; C9-C10-C11-F12 -3°; hydrogen bond O3-H···N15 1.97 Å,0.13
3,O1-C2-O3-H16 0°; O1-C2-N4-N5 -2°; C9-C10-C11-F12 8°,2.01
4,O1-C2-O3-H16 0°; O1-C2-N4-N5 180°; C9-C10-C11-F12 -58°,2.38